# Calculated bond strengths (gas phase, 298.15 K, ±0.6 kcal/mol)

## O=NCCc1ccc(F)cc1

bond  radicals formed                            bond dissociation enthalpy (kcal/mol)
C-F   O=NCCc1cc[c]cc1 + [F] (fluorine atom)      126.5
C-H   O=NCCc1c[c]c(F)cc1 + [H] (hydrogen atom)   115.1
C-H   O=NCCc1[c]cc(F)cc1 + [H] (hydrogen atom)   112.9
C-C   [CH2]CN=O + Fc1cc[c]cc1                    102.2
C-H   O=NC[CH]c1ccc(F)cc1 + [H] (hydrogen atom)  88.0
C-H   O=N[CH]Cc1ccc(F)cc1 + [H] (hydrogen atom)  69.5
C-C   [CH2]N=O + [CH2]c1ccc(F)cc1                48.1
C-N   [N]=O + [CH2]Cc1ccc(F)cc1                  40.3

## CC(=O)NCC(=O)C=CCc1ccccc1

bond  radicals formed                                       bond dissociation enthalpy (kcal/mol)
C-H   CC(=O)NCC(=O)C=CCc1c[c]ccc1 + [H] (hydrogen atom)     112.7
C-H   CC(=O)NCC(=O)C=CCc1[c]cccc1 + [H] (hydrogen atom)     112.7
C-H   CC(=O)NCC(=O)C=CCc1cc[c]cc1 + [H] (hydrogen atom)     112.5
N-H   CC(=O)[N]CC(=O)C=CCc1ccccc1 + [H] (hydrogen atom)     109.9
C-H   CC(=O)NCC(=O)[C]=CCc1ccccc1 + [H] (hydrogen atom)     109.9
C-H   CC(=O)NCC(=O)C=[C]Cc1ccccc1 + [H] (hydrogen atom)     108.4
C-C   CC(=O)NC[C]=O + [CH]=CCc1ccccc1                       100.1
C-H   [CH2]C(=O)NCC(=O)C=CCc1ccccc1 + [H] (hydrogen atom)   97.8
C-N   C[C]=O (acetyl radical) + [NH]CC(=O)C=CCc1ccccc1      97.1
C-N   CC([NH])=O + [CH2]C(=O)C=CCc1ccccc1                   90.9
C-C   [CH]=CC(=O)CNC(C)=O + [CH2]c1ccccc1 (benzyl radical)  90.2
C-C   [CH3] (methyl radical) + O=[C]NCC(=O)C=CCc1ccccc1     88.8
C-C   [CH2]C=CC(=O)CNC(C)=O + [c]1ccccc1 (phenyl radical)   85.3
C-H   CC(=O)N[CH]C(=O)C=CCc1ccccc1 + [H] (hydrogen atom)    81.7
C-H   CC(=O)NCC(=O)C=C[CH]c1ccccc1 + [H] (hydrogen atom)    79.4
C-C   [CH2]NC(C)=O + O=[C]C=CCc1ccccc1                      78.4

## CC(C)n1cnnc1Br

bond  radicals formed                             bond dissociation enthalpy (kcal/mol)
C-H   CC(C)n1[c]nnc1Br + [H] (hydrogen atom)      117.6
C-H   [CH2]C(C)n1cnnc1Br + [H] (hydrogen atom)    102.2
C-H   C[C](C)n1cnnc1Br + [H] (hydrogen atom)      97.6
C-N   C[CH]C (isopropyl radical) + BrC1=NN=C[N]1  85.6
C-C   [CH3] (methyl radical) + C[CH]n1cnnc1Br     84.8
C-Br  CC(C)n1[c]nnc1 + [Br] (bromine atom)        84.5

## NC1CC(Cc2ccccc2)C(=O)O1

bond  radicals formed                                   bond dissociation enthalpy (kcal/mol)
C-H   NC1CC(Cc2cc[c]cc2)C(=O)O1 + [H] (hydrogen atom)   113.0
C-H   NC1CC(Cc2c[c]ccc2)C(=O)O1 + [H] (hydrogen atom)   112.6
C-H   NC1CC(Cc2[c]cccc2)C(=O)O1 + [H] (hydrogen atom)   112.3
N-H   [NH]C1CC(Cc2ccccc2)C(=O)O1 + [H] (hydrogen atom)  104.6
C-C   [CH2]C1CC(N)OC1=O + [c]1ccccc1 (phenyl radical)   104.5
C-H   NC1[CH]C(Cc2ccccc2)C(=O)O1 + [H] (hydrogen atom)  98.3
C-H   N[C]1CC(Cc2ccccc2)C(=O)O1 + [H] (hydrogen atom)   96.9
C-H   NC1CC([CH]c2ccccc2)C(=O)O1 + [H] (hydrogen atom)  93.1
C-N   [NH2] (amino radical) + O=C1O[CH]CC1Cc1ccccc1     92.3
C-H   NC1C[C](Cc2ccccc2)C(=O)O1 + [H] (hydrogen atom)   91.8
C-C   NC1C[CH]C(=O)O1 + [CH2]c1ccccc1 (benzyl radical)  74.2

## CC#Cc1cccnc1-c1ccc(F)cc1

bond  radicals formed                                     bond dissociation enthalpy (kcal/mol)
C-C   [C]#CC + Fc1ccc(-c2[c]cccn2)cc1                     137.0
C-F   CC#Cc1cccnc1-c1cc[c]cc1 + [F] (fluorine atom)       126.8
C-C   [CH3] (methyl radical) + [C]#Cc1cccnc1-c1ccc(F)cc1  123.9
C-H   CC#Cc1cccnc1-c1c[c]c(F)cc1 + [H] (hydrogen atom)    115.0
C-C   CC#Cc1[c]nccc1 + Fc1cc[c]cc1                        114.6
C-H   CC#Cc1c[c]cnc1-c1ccc(F)cc1 + [H] (hydrogen atom)    113.6
C-H   CC#Cc1[c]ccnc1-c1ccc(F)cc1 + [H] (hydrogen atom)    113.2
C-H   CC#Cc1cccnc1-c1[c]cc(F)cc1 + [H] (hydrogen atom)    110.9
C-H   CC#Cc1cc[c]nc1-c1ccc(F)cc1 + [H] (hydrogen atom)    107.2
C-H   [CH2]C#Cc1cccnc1-c1ccc(F)cc1 + [H] (hydrogen atom)  88.4

## O=[N+]([O-])c1ccncc1O

bond  radicals formed                                   bond dissociation enthalpy (kcal/mol)
C-O   O=[N+]([O-])c1[c]cncc1 + [OH] (hydroxyl radical)  117.1
C-H   O=[N+]([O-])c1[c]cncc1O + [H] (hydrogen atom)     115.4
C-H   O=[N+]([O-])c1c[c]ncc1O + [H] (hydrogen atom)     110.0
C-H   O=[N+]([O-])c1ccn[c]c1O + [H] (hydrogen atom)     108.5
O-H   [O]c1cnccc1[N+](=O)[O-] + [H] (hydrogen atom)     98.0
C-N   O=[N+][O-] + Oc1[c]ccnc1                          74.4

## COC(=O)CCC(Cl)c1ccc(F)cc1

bond  radicals formed                                      bond dissociation enthalpy (kcal/mol)
C-F   COC(=O)CCC(Cl)c1cc[c]cc1 + [F] (fluorine atom)       126.7
C-H   COC(=O)CCC(Cl)c1c[c]c(F)cc1 + [H] (hydrogen atom)    115.2
C-H   COC(=O)CCC(Cl)c1[c]cc(F)cc1 + [H] (hydrogen atom)    113.3
C-C   COC(=O)CC[CH]Cl + Fc1cc[c]cc1                        101.7
C-O   C[O] (methoxy radical) + O=[C]CCC(Cl)c1ccc(F)cc1     101.2
C-H   [CH2]OC(=O)CCC(Cl)c1ccc(F)cc1 + [H] (hydrogen atom)  99.8
C-H   COC(=O)C[CH]C(Cl)c1ccc(F)cc1 + [H] (hydrogen atom)   99.8
C-C   CO[C]=O + [CH2]CC(Cl)c1ccc(F)cc1                     95.1
C-H   COC(=O)[CH]CC(Cl)c1ccc(F)cc1 + [H] (hydrogen atom)   95.1
C-O   [CH3] (methyl radical) + [O]C(=O)CCC(Cl)c1ccc(F)cc1  88.7
C-C   [CH2]C(=O)OC + [CH2]C(Cl)c1ccc(F)cc1                 87.6
C-H   COC(=O)CC[C](Cl)c1ccc(F)cc1 + [H] (hydrogen atom)    87.1
C-C   [CH2]CC(=O)OC + Fc1ccc([CH]Cl)cc1                    78.5
C-Cl  COC(=O)CC[CH]c1ccc(F)cc1 + [Cl] (chlorine atom)      74.0

## C#CN1CCN(OC)CC1

bond  radicals formed                            bond dissociation enthalpy (kcal/mol)
C-N   [C]#C + CON1CC[N]CC1                       114.4
C-H   [C]#CN1CCN(OC)CC1 + [H] (hydrogen atom)    113.9
C-H   C#CN1CCN(O[CH2])CC1 + [H] (hydrogen atom)  96.7
C-H   C#CN1C[CH]N(OC)CC1 + [H] (hydrogen atom)   96.4
C-H   C#CN1[CH]CN(OC)CC1 + [H] (hydrogen atom)   94.5
C-O   C#CN1CCN([O])CC1 + [CH3] (methyl radical)  55.1
N-O   C#CN1CC[N]CC1 + C[O] (methoxy radical)     55.1